Conformers (computed, isolated molecules, atoms numbered as in the SMILES, hydrogens last, machine-learned potential, ±0.4 kJ/mol)

CO[C@](O)(CC1CC1)C(F)(F)F

| conformer | shape | relative energy (kJ/mol) |
| --- | --- | --- |
| 1 | C1-O2-C3-O4 -52°; O2-C3-O4-H16 -80°; O2-C3-C5-C6 66°; C3-C5-C6-C7 157°; O2-C3-C9-F10 -70° | 0.00 |
| 2 | C1-O2-C3-O4 65°; O2-C3-O4-H16 58°; O2-C3-C5-C6 -53°; C3-C5-C6-C7 -97°; O2-C3-C9-F10 51° | 1.54 |
| 3 | C1-O2-C3-O4 57°; O2-C3-O4-H16 58°; O2-C3-C5-C6 -63°; C3-C5-C6-C7 154°; O2-C3-C9-F10 171° | 6.84 |
| 4 | C1-O2-C3-O4 67°; O2-C3-O4-H16 55°; O2-C3-C5-C6 -173°; C3-C5-C6-C7 166°; O2-C3-C9-F10 -54° | 7.13 |
| 5 | C1-O2-C3-O4 -57°; O2-C3-O4-H16 -74°; O2-C3-C5-C6 -60°; C3-C5-C6-C7 -96°; O2-C3-C9-F10 44° | 8.79 |

CO[C@](O)(CC1CC1)C(F)F

| conformer | shape | relative energy (kJ/mol) |
| --- | --- | --- |
| 1 | C1-O2-C3-O4 -58°; O2-C3-O4-H15 -80°; O2-C3-C5-C6 64°; C3-C5-C6-C7 158°; O2-C3-C9-F10 51° | 0.00 |
| 2 | C1-O2-C3-O4 55°; O2-C3-O4-H15 65°; O2-C3-C5-C6 -64°; C3-C5-C6-C7 152°; O2-C3-C9-F10 170° | 2.25 |
| 3 | C1-O2-C3-O4 65°; O2-C3-O4-H15 57°; O2-C3-C5-C6 -173°; C3-C5-C6-C7 161°; O2-C3-C9-F10 -60° | 2.67 |
| 4 | C1-O2-C3-O4 -55°; O2-C3-O4-H15 -76°; O2-C3-C5-C6 65°; C3-C5-C6-C7 157°; O2-C3-C9-F10 52° | 4.29 |
| 5 | C1-O2-C3-O4 65°; O2-C3-O4-H15 60°; O2-C3-C5-C6 -55°; C3-C5-C6-C7 -98°; O2-C3-C9-F10 51° | 7.26 |

CO[C@](O)(CC1CC1)[C@H]1CO1

| conformer | shape | relative energy (kJ/mol) |
| --- | --- | --- |
| 1 | C1-O2-C3-O4 -59°; O2-C3-O4-H15 91°; O2-C3-C5-C6 -61°; C3-C5-C6-C7 -90°; O2-C3-C9-C10 -165°; hydrogen bond O4-H···O11 2.06 Å | 0.00 |
| 2 | C1-O2-C3-O4 61°; O2-C3-O4-H15 72°; O2-C3-C5-C6 -168°; C3-C5-C6-C7 -150°; O2-C3-C9-C10 -154°; hydrogen bond O4-H···O11 2.14 Å | 3.10 |
| 3 | C1-O2-C3-O4 54°; O2-C3-O4-H15 74°; O2-C3-C5-C6 -65°; C3-C5-C6-C7 154°; O2-C3-C9-C10 -159°; hydrogen bond O4-H···O11 2.10 Å | 4.18 |
| 4 | C1-O2-C3-O4 -59°; O2-C3-O4-H15 91°; O2-C3-C5-C6 -67°; C3-C5-C6-C7 153°; O2-C3-C9-C10 -166°; hydrogen bond O4-H···O11 2.06 Å | 4.44 |
| 5 | C1-O2-C3-O4 -57°; O2-C3-O4-H15 91°; O2-C3-C5-C6 63°; C3-C5-C6-C7 -89°; O2-C3-C9-C10 -165°; hydrogen bond O4-H···O11 2.07 Å | 4.92 |

CO[C@](O)(CC1CC1)[C@@H]1CO1

| conformer | shape | relative energy (kJ/mol) |
| --- | --- | --- |
| 1 | C1-O2-C3-O4 -56°; O2-C3-O4-H15 -82°; O2-C3-C5-C6 66°; C3-C5-C6-C7 88°; O2-C3-C9-C10 -111° | 0.00 |
| 2 | C1-O2-C3-O4 60°; O2-C3-O4-H15 69°; O2-C3-C5-C6 -55°; C3-C5-C6-C7 -161°; O2-C3-C9-C10 5° | 1.01 |
| 3 | C1-O2-C3-O4 52°; O2-C3-O4-H15 70°; O2-C3-C5-C6 -60°; C3-C5-C6-C7 91°; O2-C3-C9-C10 2°; hydrogen bond O4-H···O11 2.28 Å | 5.53 |
| 4 | C1-O2-C3-O4 64°; O2-C3-O4-H15 52°; O2-C3-C5-C6 -56°; C3-C5-C6-C7 -158°; O2-C3-C9-C10 -111° | 5.77 |
| 5 | C1-O2-C3-O4 -56°; O2-C3-O4-H15 163°; O2-C3-C5-C6 64°; C3-C5-C6-C7 -160°; O2-C3-C9-C10 -92°; hydrogen bond O4-H···O11 2.16 Å | 8.93 |